Effects of one substituent, calculated (gas phase, 298.15 K, ±2 kJ/mol)

Bond dissociation enthalpy

substituent: molecule, product, bond dissociation enthalpy (kJ/mol)
methylthio: CSC1CCCCO1, CSC1CC[CH]CO1 + [H], 418.8
mercapto: SC1CCCCO1, SC1CC[CH]CO1 + [H], 419.0
bromo: BrC1CCCCO1, BrC1CC[CH]CO1 + [H], 419.0
chloro: ClC1CCCCO1, ClC1CC[CH]CO1 + [H], 419.1
methoxy: COC1CCCCO1, COC1CC[CH]CO1 + [H], 419.2
ethynyl: C#CC1CCCCO1, C#CC1CC[CH]CO1 + [H], 419.4
hydroxy: OC1CCCCO1, OC1CC[CH]CO1 + [H], 419.4
acetoxy: CC(=O)OC1CCCCO1, CC(=O)OC1CC[CH]CO1 + [H], 419.8
benzyl: c1ccc(CC2CCCCO2)cc1, [CH]1CCC(Cc2ccccc2)OC1 + [H], 419.8
ethyl: CCC1CCCCO1, CCC1CC[CH]CO1 + [H], 419.8
H: C1CCOCC1, [CH]1CCCOC1 + [H], 419.8
phenyl: c1ccc(C2CCCCO2)cc1, [CH]1CCC(c2ccccc2)OC1 + [H], 419.8
aminomethyl: NCC1CCCCO1, NCC1CC[CH]CO1 + [H], 419.8
tert-butyl: CC(C)(C)C1CCCCO1, CC(C)(C)C1CC[CH]CO1 + [H], 419.9
nitro: O=[N+]([O-])C1CCCCO1, O=[N+]([O-])C1CC[CH]CO1 + [H], 419.9
fluoro: FC1CCCCO1, FC1CC[CH]CO1 + [H], 419.9
methyl: CC1CCCCO1, CC1CC[CH]CO1 + [H], 419.9
cyclopropyl: C1CCC(C2CC2)OC1, [CH]1CCC(C2CC2)OC1 + [H], 419.9
isopropyl: CC(C)C1CCCCO1, CC(C)C1CC[CH]CO1 + [H], 420.0
hydroxymethyl: OCC1CCCCO1, OCC1CC[CH]CO1 + [H], 420.0
dimethylamino: CN(C)C1CCCCO1, CN(C)C1CC[CH]CO1 + [H], 420.0
vinyl: C=CC1CCCCO1, C=CC1CC[CH]CO1 + [H], 420.1
acetyl: CC(=O)C1CCCCO1, CC(=O)C1CC[CH]CO1 + [H], 420.1
methylsulfonyl: CS(=O)(=O)C1CCCCO1, CS(=O)(=O)C1CC[CH]CO1 + [H], 420.1
amino: NC1CCCCO1, NC1CC[CH]CO1 + [H], 420.1
carbamoyl: NC(=O)C1CCCCO1, NC(=O)C1CC[CH]CO1 + [H], 420.2
acetamido: CC(=O)NC1CCCCO1, CC(=O)NC1CC[CH]CO1 + [H], 420.2
formyl: O=CC1CCCCO1, O=CC1CC[CH]CO1 + [H], 420.3
cyano: N#CC1CCCCO1, N#CC1CC[CH]CO1 + [H], 420.3
methoxycarbonyl: COC(=O)C1CCCCO1, COC(=O)C1CC[CH]CO1 + [H], 420.4
carboxy: O=C(O)C1CCCCO1, O=C(O)C1CC[CH]CO1 + [H], 420.6
trifluoromethyl: FC(F)(F)C1CCCCO1, FC(F)(F)C1CC[CH]CO1 + [H], 421.0

Deprotonation enthalpy

substituent: molecule, product, deprotonation enthalpy (kJ/mol)
carboxy: CC(=O)CSCC(=O)O, CC(=O)[CH-]SCC(=O)O, 1390.4
carbamoyl: CC(=O)CSCC(N)=O, CC(=O)[CH-]SCC(N)=O, 1416.6
acetamido: CC(=O)CSCNC(C)=O, CC(=O)[CH-]SCNC(C)=O, 1424.4
methylsulfonyl: CC(=O)CSCS(C)(=O)=O, CC(=O)[CH-]SCS(C)(=O)=O, 1430.3
nitro: CC(=O)CSC[N+](=O)[O-], CC(=O)[CH-]SC[N+](=O)[O-], 1434.4
cyano: CC(=O)CSCC#N, CC(=O)[CH-]SCC#N, 1439.5
hydroxy: CC(=O)CSCO, CC(=O)[CH-]SCO, 1441.6
hydroxymethyl: CC(=O)CSCCO, CC(=O)[CH-]SCCO, 1443.7
bromo: CC(=O)CSCBr, CC(=O)[CH-]SCBr, 1453.7
trifluoromethyl: CC(=O)CSCC(F)(F)F, CC(=O)[CH-]SCC(F)(F)F, 1455.2
chloro: CC(=O)CSCCl, CC(=O)[CH-]SCCl, 1459.1
formyl: CC(=O)CSCC=O, CC(=O)[CH-]SCC=O, 1460.5
acetoxy: CC(=O)CSCOC(C)=O, CC(=O)[CH-]SCOC(C)=O, 1467.2
methoxycarbonyl: COC(=O)CSCC(C)=O, COC(=O)CS[CH-]C(C)=O, 1467.9
fluoro: CC(=O)CSCF, CC(=O)[CH-]SCF, 1468.4
amino: CC(=O)CSCN, CC(=O)[CH-]SCN, 1469.1
ethynyl: C#CCSCC(C)=O, C#CCS[CH-]C(C)=O, 1473.4
mercapto: CC(=O)CSCS, CC(=O)[CH-]SCS, 1473.5
phenyl: CC(=O)CSCc1ccccc1, CC(=O)[CH-]SCc1ccccc1, 1474.1
methylthio: CSCSCC(C)=O, CSCS[CH-]C(C)=O, 1476.2
aminomethyl: CC(=O)CSCCN, CC(=O)[CH-]SCCN, 1481.2
benzyl: CC(=O)CSCCc1ccccc1, CC(=O)[CH-]SCCc1ccccc1, 1481.7
vinyl: C=CCSCC(C)=O, C=CCS[CH-]C(C)=O, 1485.0
dimethylamino: CC(=O)CSCN(C)C, CC(=O)[CH-]SCN(C)C, 1485.2
methoxy: COCSCC(C)=O, COCS[CH-]C(C)=O, 1485.2
tert-butyl: CC(=O)CSCC(C)(C)C, CC(=O)[CH-]SCC(C)(C)C, 1487.1
cyclopropyl: CC(=O)CSCC1CC1, CC(=O)[CH-]SCC1CC1, 1488.9
methyl: CCSCC(C)=O, CCS[CH-]C(C)=O, 1490.2
ethyl: CCCSCC(C)=O, CCCS[CH-]C(C)=O, 1490.5
isopropyl: CC(=O)CSCC(C)C, CC(=O)[CH-]SCC(C)C, 1492.3
H: CSCC(C)=O, CS[CH-]C(C)=O, 1494.6

formyl: O=CCNS(=O)(=O)CCc1ccccc1, O=C[CH-]NS(=O)(=O)CCc1ccccc1, 1407.0
nitro: O=[N+]([O-])CNS(=O)(=O)CCc1ccccc1, O=[N+]([O-])[CH-]NS(=O)(=O)CCc1ccccc1, 1409.4
acetyl: CC(=O)CNS(=O)(=O)CCc1ccccc1, CC(=O)[CH-]NS(=O)(=O)CCc1ccccc1, 1421.1
carboxy: O=C(O)CNS(=O)(=O)CCc1ccccc1, O=C(O)[CH-]NS(=O)(=O)CCc1ccccc1, 1433.9
methoxycarbonyl: COC(=O)CNS(=O)(=O)CCc1ccccc1, COC(=O)[CH-]NS(=O)(=O)CCc1ccccc1, 1447.5
carbamoyl: NC(=O)CNS(=O)(=O)CCc1ccccc1, NC(=O)[CH-]NS(=O)(=O)CCc1ccccc1, 1464.4
methylsulfonyl: CS(=O)(=O)CNS(=O)(=O)CCc1ccccc1, CS(=O)(=O)[CH-]NS(=O)(=O)CCc1ccccc1, 1468.1
cyano: N#CCNS(=O)(=O)CCc1ccccc1, N#C[CH-]NS(=O)(=O)CCc1ccccc1, 1480.2